Calculated reaction enthalpies from bond strengths (gas phase, 298.15 K, bond dissociation enthalpies in kcal/mol, ±0.6 kcal/mol):

COC(=O)c1ncccc1Cl + OO (hydrogen peroxide) → COC(=O)c1ncc(O)cc1Cl + O (water): ΔH -66.9 kcal/mol
  broken: C-H in COC(=O)c1ncccc1Cl 113.3, O-O in OO (hydrogen peroxide) 50.1
  formed: C-O in COC(=O)c1ncc(O)cc1Cl 111.7, H-O in O (water) 118.6